Geometry, computed (isolated molecules, Å, at the energy minimum)

28
C12H13F3
C -0.6050 1.7308 1.6402
C -0.8626 -0.2138 -1.6139
H -1.4330 -0.1586 1.0513
C -0.5734 0.8762 -0.6194
H 0.1175 -1.8066 -2.6771
C 0.0541 2.8859 1.2385
C -0.9399 1.5322 3.0881
C -0.9158 0.7326 0.7225
C 0.0877 2.0395 -1.0164
H 2.4287 -3.3185 -0.1961
H 0.1084 -3.2834 0.7774
F -1.1587 2.6919 3.7175
C 0.3984 3.0360 -0.0996
C 0.2178 -3.0776 -0.2762
H 0.2844 3.6584 1.9572
F -2.0318 0.7772 3.2532
F 0.0565 0.9177 3.7462
C 0.8847 -1.7973 -0.6932
H 0.9025 3.9337 -0.4272
H 0.3547 2.1673 -2.0578
H 1.7193 -3.4814 -1.8645
H 1.2339 -1.1636 0.1114
H -1.2227 0.2309 -2.5432
H -1.6580 -0.8549 -1.2299
H -0.5888 -3.4407 -0.8975
C 1.6065 -3.1011 -0.8598
C 0.3726 -1.0726 -1.9084
H 1.1620 -0.4402 -2.3232
SMILES: FC(F)(F)c1cccc(CCC2CC2)c1

26
C13H11NO
H -3.7439 0.9592 2.6168
C -2.5223 -0.7790 2.9156
C 4.4324 0.7698 -1.6554
C -1.1838 -0.1454 -1.1292
C 0.8893 1.1435 -0.4555
H -1.7328 0.6919 -1.5641
H -0.4321 -2.0983 0.5958
C -2.5911 0.4900 0.8688
N 2.4289 -0.4045 -2.1943
C 2.2471 1.3742 -0.5852
C -3.0217 0.2856 2.1775
H 0.2904 1.7290 0.2299
O 5.0731 1.6236 -1.0874
H -2.8530 -0.9371 3.9322
C 1.1175 -0.6064 -2.0601
H 4.8903 0.0641 -2.3661
C -1.1625 -1.4313 1.0365
H -1.1976 -2.4702 2.9093
H 2.7614 2.1434 -0.0279
C 2.9711 0.5749 -1.4670
C -1.6606 -0.3649 0.2852
H 0.6937 -1.4044 -2.6587
C 0.2945 0.1344 -1.2138
C -1.5908 -1.6395 2.3403
H -1.4121 -1.0217 -1.7386
H -2.9854 1.3191 0.2953
SMILES: O=Cc1ccc(Cc2ccccc2)cn1

24
C8H13NO2
C 1.9875 0.9801 1.3262
H 0.0161 -0.7936 1.8277
C 2.3274 2.2332 1.0285
H -1.7755 -0.0070 -2.2623
C -2.2544 -0.9676 0.1079
O -2.3346 0.2506 0.6818
H 1.9612 -0.8733 0.2798
H 1.2865 0.4852 -0.6238
H 2.1602 0.6102 2.3322
N -0.7718 -0.1059 -2.1619
C 1.3467 0.0276 0.3642
O -3.2238 -1.5769 -0.2474
C -0.0521 -0.3702 0.8221
H -0.9967 -2.2336 -1.9981
H 2.7773 2.8851 1.7630
H 2.1672 2.6349 0.0363
H -1.0262 1.3342 1.8227
C -0.4614 -1.3956 -1.5426
C -1.0213 0.8103 0.8719
C -0.8002 -1.3826 -0.0531
H -0.3931 -0.0732 -3.0986
H 0.6055 -1.5832 -1.6607
H -0.6972 -2.3998 0.3228
H -0.8273 1.5112 0.0613
SMILES: C=CC[C@H]1COC(=O)[C@H]1CN

24
C8H13NO2
C 1.5152 -0.7367 -1.6721
H 1.6108 -1.6723 -1.1199
H 1.8488 0.5651 0.0027
C -0.2538 0.0999 0.0302
H -0.2949 1.9403 1.1910
H -0.9432 -0.3904 -0.6611
C -1.4317 -0.9037 1.9986
H -2.2082 -1.4128 1.4366
O -0.2579 2.2957 -0.8440
C -1.6993 -0.4621 3.2265
H 2.5090 -0.4682 -2.0411
C 1.0499 0.3495 -0.7165
H -0.9476 0.0510 3.8124
H -1.8102 1.6381 0.3184
C -0.1178 -0.7247 1.3026
C -0.7313 1.5272 0.2783
C 0.7641 1.6498 -1.4457
H 0.5923 -0.2410 1.9787
H 0.2956 -1.7030 1.0431
H -2.6695 -0.6058 3.6790
O 1.3147 2.0782 -2.4205
H 0.6115 -0.1681 -3.4028
N 0.5332 -0.9256 -2.7355
H 0.7205 -1.7806 -3.2391
SMILES: C=CC[C@H]1COC(=O)[C@@H]1CN

32
C14H14N2O2
C 1.8594 -0.9957 0.8734
H -0.4908 -2.1885 3.9213
C 0.7005 -0.2297 0.9587
H -3.9185 0.7486 -0.6949
C -3.4166 0.4734 -2.7617
C -1.9429 -0.0664 -0.9198
O -2.0096 -0.7548 3.0162
H 1.7873 -2.0752 0.8306
C 2.0644 1.7630 0.9824
C -0.6675 -0.8920 1.0080
H 2.1392 2.8424 1.0106
C 0.8171 1.1551 1.0104
H -0.0793 1.7580 1.0551
O -0.1858 -2.0546 3.0154
H -2.5318 -0.0271 1.0356
H -2.6512 0.0967 -4.7388
H -0.4795 -0.7507 -3.8995
C -0.9765 -0.4857 -1.8385
H 4.5189 2.5308 1.1998
C -3.1672 0.4174 -1.4007
C -1.0487 -1.2009 2.4453
H -0.5916 -1.8624 0.4980
H 4.0009 -1.0046 0.7650
C 3.2273 0.9951 0.9014
N 4.4778 1.6070 0.8033
C 3.1097 -0.3956 0.8442
H -0.0126 -0.8344 -1.4966
N -1.7137 -0.0812 0.4498
C -1.2405 -0.4247 -3.2043
C -2.4549 0.0511 -3.6777
H 5.2456 1.0381 1.1179
H -4.3691 0.8478 -3.1100
SMILES: Nc1ccc([C@H](Nc2ccccc2)C(=O)O)cc1

18
C8H6N2O2
O 0.6916 -0.9717 -2.1614
N -0.9694 0.8303 0.6098
C -0.1062 -0.0914 0.2489
C -0.1999 -1.5443 -1.6046
H 1.1891 2.9119 2.1502
H -2.0182 -2.4673 -2.1854
O -0.6761 -1.1824 -0.3718
C -1.4327 2.8868 1.6837
H 1.9081 -0.8451 0.1761
C 1.2623 -0.0504 0.5124
C 1.7459 1.0440 1.2047
C -0.4794 1.8804 1.2845
N -2.1619 3.7181 2.0242
C -0.9636 -2.7239 -2.1139
H -0.5774 -3.0097 -3.0850
H 2.7984 1.1232 1.4325
C 0.8608 2.0401 1.6059
H -0.8714 -3.5488 -1.4107
SMILES: CC(=O)Oc1cccc(C#N)n1